Calculated conformers (gas phase, atoms numbered as in the SMILES, hydrogens last, machine-learned potential, ±0.4 kJ/mol)

OC[C@@H]1CCC[C@H](Br)N1:

| conformer | shape | relative energy (kJ/mol) |
| --- | --- | --- |
| 1 | H10-O1-C2-C3 -90°; O1-C2-C3-C4 168°; C2 on C3 axial; Br8 on C7 axial | 0.0 |
| 2 | H10-O1-C2-C3 -69°; O1-C2-C3-C4 -66°; C2 on C3 axial; Br8 on C7 axial | 16.3 |
| 3 | H10-O1-C2-C3 -171°; O1-C2-C3-C4 -177°; C2 on C3 equatorial; Br8 on C7 equatorial | 21.9 |
| 4 | H10-O1-C2-C3 -40°; O1-C2-C3-C4 -178°; C2 on C3 equatorial; Br8 on C7 equatorial; hydrogen bond O1-H···N9 2.24 Å | 22.1 |
| 5 | H10-O1-C2-C3 177°; O1-C2-C3-C4 -66°; C2 on C3 equatorial; Br8 on C7 equatorial | 28.6 |

CS(=O)(=O)C[P@@H][C@@H]1CO1:

| conformer | shape | relative energy (kJ/mol) |
| --- | --- | --- |
| 1 | C1-S2-C5-P6 69°; S2-C5-P6-C7 86°; C5-P6-C7-C8 128° | 0.0 |
| 2 | C1-S2-C5-P6 -167°; S2-C5-P6-C7 88°; C5-P6-C7-C8 123° | 2.7 |
| 3 | C1-S2-C5-P6 -174°; S2-C5-P6-C7 -59°; C5-P6-C7-C8 -96° | 3.7 |
| 4 | C1-S2-C5-P6 68°; S2-C5-P6-C7 89°; C5-P6-C7-C8 -107° | 4.1 |
| 5 | C1-S2-C5-P6 -69°; S2-C5-P6-C7 -172°; C5-P6-C7-C8 126° | 5.3 |

CS(=O)(=O)C[P@@H][C@H]1CO1:

| conformer | shape | relative energy (kJ/mol) |
| --- | --- | --- |
| 1 | C1-S2-C5-P6 177°; S2-C5-P6-C7 -74°; C5-P6-C7-C8 -143° | 0.0 |
| 2 | C1-S2-C5-P6 91°; S2-C5-P6-C7 -46°; C5-P6-C7-C8 -137° | 2.9 |
| 3 | C1-S2-C5-P6 -167°; S2-C5-P6-C7 -48°; C5-P6-C7-C8 92° | 4.3 |
| 4 | C1-S2-C5-P6 -74°; S2-C5-P6-C7 -71°; C5-P6-C7-C8 -146° | 5.5 |
| 5 | C1-S2-C5-P6 -69°; S2-C5-P6-C7 -179°; C5-P6-C7-C8 -146° | 6.3 |

CN(C)c1[nH]nc2c1[C@@H](/N=N/c1cnco1)CN[C@@]2(N)O:

| conformer | shape | relative energy (kJ/mol) |
| --- | --- | --- |
| 1 | C1-N2-C4-N5 85°; C8-C9-N10-N11 -115°; N10-N11-C12-C13 -3°; N18-C19-N20-H35 65°; N18-C19-O21-H37 152° | 0.0 |
| 2 | C1-N2-C4-N5 145°; C8-C9-N10-N11 -127°; N10-N11-C12-C13 -5°; N18-C19-N20-H35 66°; N18-C19-O21-H37 155° | 1.3 |
| 3 | C1-N2-C4-N5 98°; C8-C9-N10-N11 -139°; N10-N11-C12-C13 180°; N18-C19-N20-H35 -167°; N18-C19-O21-H37 159° | 2.0 |
| 4 | C1-N2-C4-N5 -20°; C8-C9-N10-N11 23°; N10-N11-C12-C13 -179°; N18-C19-N20-H35 66°; N18-C19-O21-H37 148° | 2.5 |
| 5 | C1-N2-C4-N5 -15°; C8-C9-N10-N11 16°; N10-N11-C12-C13 -1°; N18-C19-N20-H35 66°; N18-C19-O21-H37 147° | 5.5 |

CN(C)c1[nH]nc2c1[C@@H](/N=N/c1cnco1)CN[C@]2(N)O:

| conformer | shape | relative energy (kJ/mol) |
| --- | --- | --- |
| 1 | C1-N2-C4-N5 99°; C8-C9-N10-N11 -136°; N10-N11-C12-C13 -1°; N18-C19-N20-H35 -66°; N18-C19-O21-H37 -155° | 0.0 |
| 2 | C1-N2-C4-N5 -17°; C8-C9-N10-N11 18°; N10-N11-C12-C13 -180°; N18-C19-N20-H35 170°; N18-C19-O21-H37 44° | 1.3 |
| 3 | C1-N2-C4-N5 144°; C8-C9-N10-N11 -133°; N10-N11-C12-C13 -180°; N18-C19-N20-H35 168°; N18-C19-O21-H37 83° | 3.0 |
| 4 | C1-N2-C4-N5 2°; C8-C9-N10-N11 21°; N10-N11-C12-C13 -3°; N18-C19-N20-H35 171°; N18-C19-O21-H37 43° | 4.0 |
| 5 | C1-N2-C4-N5 -149°; C8-C9-N10-N11 27°; N10-N11-C12-C13 -179°; N18-C19-N20-H35 -67°; N18-C19-O21-H37 -153° | 5.5 |

N#Cc1snnc1CCO:

| conformer | shape | relative energy (kJ/mol) |
| --- | --- | --- |
| 1 | N6-C7-C8-C9 34°; C7-C8-C9-O10 -71°; C8-C9-O10-H15 62°; hydrogen bond O10-H···N6 2.14 Å | 0.0 |
| 2 | N6-C7-C8-C9 91°; C7-C8-C9-O10 57°; C8-C9-O10-H15 68° | 2.4 |
| 3 | N6-C7-C8-C9 102°; C7-C8-C9-O10 -54°; C8-C9-O10-H15 -59° | 7.3 |
| 4 | N6-C7-C8-C9 70°; C7-C8-C9-O10 -179°; C8-C9-O10-H15 178° | 7.6 |
| 5 | N6-C7-C8-C9 83°; C7-C8-C9-O10 -178°; C8-C9-O10-H15 -71° | 8.1 |